## Conformers, computed (isolated molecules, atoms numbered as in the SMILES, hydrogens last, from a machine-learned potential, ±0.4 kJ/mol)

### C#C[C@H]1C[C@H](O[C@H](C)O)C[C@@H](Cl)[C@@H](Br)O1

conformer: shape, ΔE (kJ/mol)
1: C4-C5-O6-C7 91°; C5-O6-C7-C8 -169°; O6-C7-O9-H25 65°, 0.0
2: C4-C5-O6-C7 136°; C5-O6-C7-C8 -172°; O6-C7-O9-H25 69°, 1.0
3: C4-C5-O6-C7 139°; C5-O6-C7-C8 -170°; O6-C7-O9-H25 70°, 3.1
4: C4-C5-O6-C7 132°; C5-O6-C7-C8 59°; O6-C7-O9-H25 -61°, 8.1

### NC(=O)c1cc(N)cc(O)n1

1: H12-N1-C2-O3 1°; N1-C2-C4-C5 180°; C5-C6-N7-H15 161°; C8-C9-O10-H18 180°, 0.0
2: H12-N1-C2-O3 0°; N1-C2-C4-C5 180°; C5-C6-N7-H15 21°; C8-C9-O10-H18 -1°, 17.1
3: H12-N1-C2-O3 158°; N1-C2-C4-C5 -35°; C5-C6-N7-H15 -160°; C8-C9-O10-H18 -179°, 31.8

### CCCC[C@H](C)CN

1: C1-C2-C3-C4 -179°; C2-C3-C4-C5 -174°; C3-C4-C5-C6 -61°; C4-C5-C7-N8 -61°; C5-C7-N8-H24 62°, 0.0
2: C1-C2-C3-C4 -175°; C2-C3-C4-C5 -59°; C3-C4-C5-C6 -59°; C4-C5-C7-N8 -174°; C5-C7-N8-H24 55°, 1.1
3: C1-C2-C3-C4 -175°; C2-C3-C4-C5 -59°; C3-C4-C5-C6 -57°; C4-C5-C7-N8 -62°; C5-C7-N8-H24 62°, 1.3
4: C1-C2-C3-C4 180°; C2-C3-C4-C5 -178°; C3-C4-C5-C6 65°; C4-C5-C7-N8 -56°; C5-C7-N8-H24 63°, 2.0
5: C1-C2-C3-C4 66°; C2-C3-C4-C5 173°; C3-C4-C5-C6 -176°; C4-C5-C7-N8 58°; C5-C7-N8-H24 58°, 2.6

### CN(C)/C=C/C(=O)Cc1ccncc1

1: C1-N2-C4-C5 -165°; C4-C5-C6-O7 1°; C5-C6-C8-C9 -74°; C6-C8-C9-C10 -61°, 0.0
2: C1-N2-C4-C5 -5°; C4-C5-C6-O7 4°; C5-C6-C8-C9 76°; C6-C8-C9-C10 -114°, 0.0
3: C1-N2-C4-C5 -164°; C4-C5-C6-O7 2°; C5-C6-C8-C9 -74°; C6-C8-C9-C10 121°, 0.0
4: C1-N2-C4-C5 -5°; C4-C5-C6-O7 1°; C5-C6-C8-C9 -87°; C6-C8-C9-C10 -61°, 0.3
5: C1-N2-C4-C5 -160°; C4-C5-C6-O7 -176°; C5-C6-C8-C9 -77°; C6-C8-C9-C10 131°, 3.2

### O[C@H](CCl)COc1ccccc1

1: H13-O1-C2-C3 81°; O1-C2-C3-Cl4 172°; O1-C2-C5-O6 58°; C2-C5-O6-C7 -179°; C5-O6-C7-C8 178°, 0.0
2: H13-O1-C2-C3 49°; O1-C2-C3-Cl4 -59°; O1-C2-C5-O6 -177°; C2-C5-O6-C7 -179°; C5-O6-C7-C8 178°, 0.9
3: H13-O1-C2-C3 -55°; O1-C2-C3-Cl4 62°; O1-C2-C5-O6 -177°; C2-C5-O6-C7 -180°; C5-O6-C7-C8 -1°, 1.2
4: H13-O1-C2-C3 -54°; O1-C2-C3-Cl4 62°; O1-C2-C5-O6 -178°; C2-C5-O6-C7 83°; C5-O6-C7-C8 179°, 5.1
5: H13-O1-C2-C3 171°; O1-C2-C3-Cl4 -68°; O1-C2-C5-O6 -61°; C2-C5-O6-C7 175°; C5-O6-C7-C8 2°, 5.7

### C#Cc1nc(CO)c(Oc2ccnnn2)c2ncn(C(N)=O)c12

1: N4-C5-C6-O7 4°; C5-C6-O7-H27 -5°; C5-C8-O9-C10 -122°; C8-O9-C10-C11 -164°; C18-N19-C20-N21 -160°; hydrogen bond O7-H···N4 2.00 Å, 0.0
2: N4-C5-C6-O7 -3°; C5-C6-O7-H27 5°; C5-C8-O9-C10 118°; C8-O9-C10-C11 166°; C18-N19-C20-N21 -170°; hydrogen bond O7-H···N4 2.00 Å, 0.3
3: N4-C5-C6-O7 -124°; C5-C6-O7-H27 55°; C5-C8-O9-C10 -103°; C8-O9-C10-C11 -176°; C18-N19-C20-N21 -162°, 5.5
4: N4-C5-C6-O7 -121°; C5-C6-O7-H27 55°; C5-C8-O9-C10 -102°; C8-O9-C10-C11 -176°; C18-N19-C20-N21 164°, 5.7